# Conformers, computed (gas phase, atoms numbered as in the SMILES, hydrogens last, machine-learned potential, ±0.4 kJ/mol)

## NC(=O)/C(=N\O)[C@@]1(OC(F)(F)F)C[C@@H](Br)[C@@H](B(O)O)C1

| conformer | shape | relative energy (kJ/mol) |
| --- | --- | --- |
| 1 | H21-N1-C2-O3 -6°; N1-C2-C4-N5 -172°; C4-N5-O6-H23 -3°; C2-C4-C7-O8 -53°; C4-C7-O8-C9 -76°; hydrogen bond N1-H···O8 2.04 Å; hydrogen bond O6-H···O3 1.64 Å | 0.0 |
| 2 | H21-N1-C2-O3 167°; N1-C2-C4-N5 35°; C4-N5-O6-H23 180°; C2-C4-C7-O8 173°; C4-C7-O8-C9 -81°; hydrogen bond N1-H···O6 2.00 Å; hydrogen bond O18-H···O3 1.87 Å | 3.9 |
| 3 | H21-N1-C2-O3 -167°; N1-C2-C4-N5 -26°; C4-N5-O6-H23 180°; C2-C4-C7-O8 70°; C4-C7-O8-C9 50°; hydrogen bond N1-H···O6 1.95 Å | 11.8 |
| 4 | H21-N1-C2-O3 -166°; N1-C2-C4-N5 -56°; C4-N5-O6-H23 -177°; C2-C4-C7-O8 -96°; C4-C7-O8-C9 44° | 23.7 |

## NC(=O)/C(=N/O)[C@@]12CCC[C@H]1CCCC[C@H]2C#Cc1ccccc1

| conformer | shape | relative energy (kJ/mol) |
| --- | --- | --- |
| 1 | H25-N1-C2-O3 4°; N1-C2-C4-N5 68°; C4-N5-O6-H27 180°; C2-C4-C7-C8 -121° | 0.0 |
| 2 | H25-N1-C2-O3 172°; N1-C2-C4-N5 70°; C4-N5-O6-H27 178°; C2-C4-C7-C8 -121° | 2.6 |
| 3 | H25-N1-C2-O3 -173°; N1-C2-C4-N5 75°; C4-N5-O6-H27 -179°; C2-C4-C7-C8 155° | 4.6 |
| 4 | H25-N1-C2-O3 -14°; N1-C2-C4-N5 -42°; C4-N5-O6-H27 175°; C2-C4-C7-C8 -114° | 4.7 |

## NC(=O)/C(=N\O)[C@@]12CCC[C@@H]1CCCC[C@@H]2C#Cc1ccccc1

| conformer | shape | relative energy (kJ/mol) |
| --- | --- | --- |
| 1 | H25-N1-C2-O3 172°; N1-C2-C4-N5 75°; C4-N5-O6-H27 176°; C2-C4-C7-C8 175° | 0.0 |
| 2 | H25-N1-C2-O3 173°; N1-C2-C4-N5 78°; C4-N5-O6-H27 175°; C2-C4-C7-C8 176° | 0.2 |
| 3 | H25-N1-C2-O3 161°; N1-C2-C4-N5 53°; C4-N5-O6-H27 177°; C2-C4-C7-C8 172°; hydrogen bond N1-H···O6 2.18 Å | 2.6 |
| 4 | H25-N1-C2-O3 11°; N1-C2-C4-N5 54°; C4-N5-O6-H27 179°; C2-C4-C7-C8 168° | 7.8 |
| 5 | H25-N1-C2-O3 8°; N1-C2-C4-N5 44°; C4-N5-O6-H27 178°; C2-C4-C7-C8 170°; hydrogen bond N1-H···O6 2.06 Å | 8.7 |

## NC(=O)/C(=N/O)NN[C@@]1(S)[C@@H](N)[C@@H](O)CC[C@@]1(NO)OC1CC1

| conformer | shape | relative energy (kJ/mol) |
| --- | --- | --- |
| 1 | H24-N1-C2-O3 6°; N1-C2-C4-N5 7°; C4-N5-O6-H26 -171°; C2-C4-N7-N8 -147°; C4-N7-N8-C9 90°; N8 on C9 axial; S10 on C9 equatorial; N12 on C11 equatorial; O14 on C13 axial; N18 on C17 axial; O20 on C17 equatorial; hydrogen bond N7-H···N12 2.14 Å; hydrogen bond N8-H···O6 1.93 Å; hydrogen bond N8-H···O20 2.22 Å; hydrogen bond N12-H···O14 2.27 Å | 0.0 |
| 2 | H24-N1-C2-O3 -6°; N1-C2-C4-N5 -8°; C4-N5-O6-H26 -176°; C2-C4-N7-N8 148°; C4-N7-N8-C9 -98°; N8 on C9 axial; S10 on C9 equatorial; N12 on C11 equatorial; O14 on C13 axial; N18 on C17 axial; O20 on C17 equatorial; hydrogen bond N7-H···O20 2.00 Å; hydrogen bond N8-H···O14 2.21 Å | 7.3 |
| 3 | H24-N1-C2-O3 -178°; N1-C2-C4-N5 -4°; C4-N5-O6-H26 6°; C2-C4-N7-N8 161°; C4-N7-N8-C9 -101°; N8 on C9 axial; S10 on C9 equatorial; N12 on C11 equatorial; O14 on C13 axial; N18 on C17 axial; O20 on C17 equatorial; hydrogen bond N7-H···O20 1.97 Å; hydrogen bond N8-H···O14 2.16 Å; hydrogen bond O14-H···N12 2.18 Å | 8.4 |
| 4 | H24-N1-C2-O3 158°; N1-C2-C4-N5 144°; C4-N5-O6-H26 175°; C2-C4-N7-N8 -150°; C4-N7-N8-C9 105°; N8 on C9 axial; S10 on C9 equatorial; N12 on C11 equatorial; O14 on C13 axial; N18 on C17 axial; O20 on C17 equatorial; hydrogen bond N8-H···N12 2.21 Å; hydrogen bond O14-H···O6 2.20 Å | 28.5 |
| 5 | H24-N1-C2-O3 -4°; N1-C2-C4-N5 -4°; C4-N5-O6-H26 173°; C2-C4-N7-N8 -148°; C4-N7-N8-C9 103°; hydrogen bond N8-H···N12 2.11 Å | 36.9 |

## NC(=O)/C(=N/O)NN[C@@]1(S)[C@@H](N)[C@H](O)CC[C@@]1(NO)OC1CC1

| conformer | shape | relative energy (kJ/mol) |
| --- | --- | --- |
| 1 | H24-N1-C2-O3 3°; N1-C2-C4-N5 4°; C4-N5-O6-H26 -177°; C2-C4-N7-N8 -149°; C4-N7-N8-C9 -159°; N8 on C9 axial; S10 on C9 equatorial; N12 on C11 equatorial; O14 on C13 equatorial; N18 on C17 axial; O20 on C17 equatorial; hydrogen bond N7-H···O20 1.98 Å; hydrogen bond N8-H···O6 1.98 Å; hydrogen bond N8-H···N12 2.17 Å | 0.0 |
| 2 | H24-N1-C2-O3 -174°; N1-C2-C4-N5 -14°; C4-N5-O6-H26 178°; C2-C4-N7-N8 -27°; C4-N7-N8-C9 -81°; N8 on C9 axial; S10 on C9 equatorial; N12 on C11 equatorial; O14 on C13 equatorial; N18 on C17 axial; O20 on C17 equatorial; hydrogen bond N7-H···O20 2.16 Å; hydrogen bond N8-H···O3 1.96 Å; hydrogen bond N12-H···O3 2.27 Å; hydrogen bond O14-H···N12 2.21 Å | 4.7 |
| 3 | H24-N1-C2-O3 11°; N1-C2-C4-N5 28°; C4-N5-O6-H26 -176°; C2-C4-N7-N8 21°; C4-N7-N8-C9 106°; N8 on C9 axial; S10 on C9 equatorial; N12 on C11 equatorial; O14 on C13 equatorial; N18 on C17 axial; O20 on C17 equatorial; hydrogen bond N7-H···O20 2.13 Å; hydrogen bond O14-H···N12 2.16 Å | 20.3 |
| 4 | H24-N1-C2-O3 6°; N1-C2-C4-N5 9°; C4-N5-O6-H26 -177°; C2-C4-N7-N8 -141°; C4-N7-N8-C9 -160°; hydrogen bond N7-H···O20 1.99 Å; hydrogen bond N8-H···O6 1.97 Å; hydrogen bond N8-H···N12 2.27 Å | 36.5 |

## NC(=O)/C(=N/O)NN[C@@]1(S)[C@@H](N)[C@H](O)CC[C@]1(NO)OC1CC1

| conformer | shape | relative energy (kJ/mol) |
| --- | --- | --- |
| 1 | H24-N1-C2-O3 6°; N1-C2-C4-N5 8°; C4-N5-O6-H26 177°; C2-C4-N7-N8 -143°; C4-N7-N8-C9 77°; N8 on C9 equatorial; S10 on C9 axial; N12 on C11 axial; O14 on C13 axial; N18 on C17 axial; O20 on C17 equatorial; hydrogen bond N7-H···N12 2.22 Å; hydrogen bond N8-H···O6 2.08 Å | 0.0 |
| 2 | H24-N1-C2-O3 -3°; N1-C2-C4-N5 -1°; C4-N5-O6-H26 -177°; C2-C4-N7-N8 146°; C4-N7-N8-C9 -106°; N8 on C9 equatorial; S10 on C9 axial; N12 on C11 axial; O14 on C13 axial; N18 on C17 axial; O20 on C17 equatorial; hydrogen bond N7-H···O3 2.13 Å; hydrogen bond N7-H···O20 2.04 Å; hydrogen bond N8-H···O19 2.15 Å; hydrogen bond O19-H···O20 2.06 Å | 23.0 |
| 3 | H24-N1-C2-O3 4°; N1-C2-C4-N5 0°; C4-N5-O6-H26 22°; C2-C4-N7-N8 -127°; C4-N7-N8-C9 93°; N8 on C9 axial; S10 on C9 equatorial; N12 on C11 equatorial; O14 on C13 equatorial; N18 on C17 equatorial; O20 on C17 axial; hydrogen bond N7-H···N12 2.00 Å; hydrogen bond N8-H···O6 2.26 Å; hydrogen bond N12-H···O14 2.20 Å; hydrogen bond O19-H···O20 2.10 Å | 29.9 |
| 4 | H24-N1-C2-O3 -175°; N1-C2-C4-N5 -8°; C4-N5-O6-H26 9°; C2-C4-N7-N8 160°; C4-N7-N8-C9 143°; hydrogen bond N7-H···O19 1.97 Å; hydrogen bond O14-H···N12 2.11 Å | 35.4 |
| 5 | H24-N1-C2-O3 9°; N1-C2-C4-N5 16°; C4-N5-O6-H26 -176°; C2-C4-N7-N8 -141°; C4-N7-N8-C9 82°; hydrogen bond N7-H···N12 1.96 Å; hydrogen bond N8-H···O6 2.00 Å; hydrogen bond N12-H···O14 2.13 Å | 37.6 |